Computed enthalpies of isomers (gas phase, 298.15 K)

C6H7FO2 (±0.008 eV):

isomer                 enthalpy above the lowest of these (eV)
C=CO[C@@H](F)/C=C/C=O  0.000
C=CO[C@@H](F)/C=C\C=O  0.121

C4H9O6P (±0.02 eV):

isomer                         enthalpy above the lowest of these (eV)
O=C(O)CCCOP(=O)(O)O            0.000
CO[P@@](=O)(O)OCOC(C)=O        0.863
COCCC(=O)OP(=O)(O)O            0.874
O=P(O)(O)O[C@@H]1C[C@H](O)CO1  0.893
COC(=O)CO[P@@](=O)(O)OC        1.112

C12H12N2O3S (±0.03 eV):

isomer                             enthalpy above the lowest of these (eV)
CC(=O)Nc1ccc2ccc(S(C)(=O)=O)nc2c1  0.000
CC(=O)Cc1ccc2ccnc(S(N)(=O)=O)c2c1  0.303
O=S(=O)(Nc1cnco1)c1ccc2c(c1)CCC2   1.008
C=CCOc1ccc(S(C)(=O)=O)c2cncnc12    1.829

C7H11NOS (±0.009 eV):

isomer              enthalpy above the lowest of these (eV)
CS/C=N/C(=O)CC1CC1  0.000
CS/C=N\C(=O)CC1CC1  0.150

C6H14N2OSi (±0.009 eV):

isomer                            enthalpy above the lowest of these (eV)
C[Si](C)(C)[C@@H]1N[C@H]1C(N)=O   0.000
C[Si](C)(C)[C@@H]1N[C@@H]1C(N)=O  0.051

C8H11F3O (±0.02 eV):

isomer                                      enthalpy above the lowest of these (eV)
CCC1=CCC[C@@H]1OC(F)(F)F                    0.000
CO[C@@H]1CCC=C[C@H]1C(F)(F)F                0.442
CC(C)C1=C[C@@H](OC(F)(F)F)C1                0.974
OCC/C=C(\C1CC1)C(F)(F)F                     1.260
CC(C)[C@@H]1[C@H]2[C@H](OC(F)(F)F)[C@@H]12  1.860